# Computed geometry (isolated molecules, Å, at the energy minimum)

17
C5H8O4
C 1.714 -1.229 0.817
H 0.200 -0.574 -1.506
C -1.473 0.710 -1.696
O -1.555 0.655 1.024
H 0.256 2.083 -1.261
C -0.236 0.266 -0.950
H -2.285 -0.026 -1.796
C -0.651 -0.232 0.438
H 2.273 -0.632 0.095
O -1.558 1.820 -2.158
H -1.111 -1.223 0.323
C 0.578 -0.396 1.325
H -1.150 0.926 1.860
O 0.685 1.313 -0.862
H 2.367 -1.499 1.640
H 1.355 -2.123 0.309
O 0.591 0.162 2.399

Structure: CC(=O)[C@@H](O)[C@H](O)C=O

30
C12H15NO2
H 0.497 0.053 -0.851
C 1.144 -3.250 0.707
H -0.460 -3.698 -1.222
H 1.881 -1.656 1.990
N 0.294 -2.336 0.135
H 0.222 -1.423 0.548
C 0.438 2.613 -0.082
H 0.085 3.497 0.462
O 1.269 -4.381 0.283
H -3.689 -0.463 -1.600
C -0.516 0.431 -0.846
C -1.381 -1.817 -1.543
C -0.535 -2.661 -0.932
C -2.859 0.159 -1.293
C 1.901 -2.741 1.908
C -1.576 -0.398 -1.222
C -2.014 2.285 -0.533
C -3.074 1.486 -0.954
H 0.980 2.966 -0.969
C -0.727 1.760 -0.487
O 1.313 1.856 0.730
H -4.073 1.898 -1.001
H 2.928 -3.088 1.841
H 2.166 3.495 1.671
H -2.189 3.313 -0.245
H -2.017 -2.241 -2.309
H 3.079 1.971 1.706
H 3.008 2.930 0.211
H 1.458 -3.171 2.805
C 2.448 2.609 1.094

Structure: COCc1cccc(/C=C\NC(C)=O)c1

20
C5H11NO3
H 1.575 0.013 2.621
N 0.288 -1.351 -2.018
H -1.131 -1.134 1.909
C 0.662 0.613 2.656
H -0.520 1.789 0.060
H 0.036 0.260 3.479
C 0.092 1.057 -1.608
H -2.003 -0.142 -0.198
C -0.446 -0.780 1.131
H 1.432 -1.646 -3.460
C -1.136 -0.801 -0.221
H -0.080 1.259 -2.663
H 0.427 -1.442 1.114
H 1.159 1.220 -1.426
H -1.473 -1.819 -0.412
O -0.034 0.542 1.430
O 1.159 -0.846 -3.007
C -0.221 -0.395 -1.339
O -0.709 1.950 -0.871
H 0.922 1.654 2.823

Structure: COCC/C(CO)=N/O

36
C14H13BClFN2O4
O -1.242 3.279 5.231
C 0.581 0.774 -0.701
H -2.646 -0.198 -0.813
C 0.186 -1.758 -2.574
B -0.613 2.180 2.720
H 2.006 -5.099 -2.443
F 1.681 2.017 0.943
O 1.703 0.727 -1.496
Cl 2.751 -1.347 -0.206
H -2.647 0.904 1.392
C 0.411 -3.862 -1.710
C 1.275 -1.948 -3.422
H -1.608 -0.657 -2.849
H 0.226 3.080 4.165
H -0.145 0.220 -3.296
H 1.589 -1.150 -4.080
O -1.883 2.202 3.332
C -0.585 0.200 -1.206
H -4.052 2.226 4.280
C -1.740 0.880 0.805
C -2.095 2.750 4.547
C -0.576 -0.457 -2.560
O 0.470 2.707 3.301
H -3.678 3.035 5.774
H 3.240 0.934 -0.122
H 2.798 -3.335 -4.036
C 1.947 -3.161 -3.392
N -0.249 -2.703 -1.735
N -3.386 2.627 4.909
H 0.038 -4.603 -1.015
C 2.897 0.288 -0.920
C 0.553 1.422 0.530
C 1.511 -4.141 -2.511
C -0.588 1.484 1.324
H 3.613 0.222 -1.730
C -1.743 0.261 -0.435

Structure: NC(=O)OB(O)c1ccc(Cc2ccccn2)c(OCCl)c1F

23
C9H14
C -1.897 0.473 -0.615
H 1.673 -1.184 2.360
C 0.633 -0.366 0.682
H -3.781 1.481 -0.876
C 0.286 -0.833 -0.524
C -3.147 0.783 -1.420
H -3.730 -0.117 -1.612
H -0.423 -1.729 -2.881
H -0.008 0.340 1.197
C -1.145 -1.042 -2.462
C 3.145 0.923 2.797
H 2.430 -1.492 0.799
H 0.952 -1.533 -1.019
H -2.182 0.071 0.361
H 2.812 0.443 3.708
H -2.025 -0.829 -3.048
C -0.934 -0.490 -1.257
H 3.778 1.792 2.895
H -1.360 1.402 -0.403
C 2.790 0.454 1.602
H -2.899 1.236 -2.380
H 3.132 0.959 0.705
C 1.903 -0.739 1.389

Structure: C=CC/C=C/C(=C)CC

33
C13H17NO2
H 3.357 1.399 -1.250
C 1.523 -0.104 -2.616
C 3.078 -1.964 -1.977
H 4.182 0.476 -2.510
N 0.315 -1.577 1.384
C 1.920 -0.629 -0.186
H -5.627 2.384 2.539
C -4.713 1.905 2.220
C -0.612 -0.820 1.765
C 3.703 0.403 -1.532
H 4.456 0.087 -0.809
C -4.562 0.531 2.358
O -1.194 0.104 0.956
C -2.506 2.052 1.257
H -3.279 -1.167 2.015
H 3.586 -1.903 -2.941
H -1.694 2.619 0.826
H -0.986 -0.838 2.784
H -5.361 -0.064 2.777
H -3.800 3.730 1.549
C 0.740 -1.546 0.032
H 3.801 -2.320 -1.240
C -3.390 -0.095 1.944
C -2.370 0.680 1.408
O 0.225 -2.255 -0.795
H 2.675 -0.911 0.554
H 0.689 -0.797 -2.702
H 1.999 -0.011 -3.594
C 2.540 -0.589 -1.585
H 1.132 0.877 -2.340
H 1.584 0.374 0.103
C -3.686 2.661 1.663
H 2.275 -2.692 -2.055

Structure: CC(C)(C)CC(=O)/N=C\Oc1ccccc1